Bonds broken and formed (computed, isolated molecules, 298.15 K, bond dissociation enthalpies in kJ/mol, machine-learned potential, ±2 kJ/mol)

CN(C)c1cnc(C(=O)O)nc1 + Cl -> O=C(O)c1ncc(Cl)cn1 + CNC: ΔH 47 kJ/mol
  broken: C-N in CN(C)c1cnc(C(=O)O)nc1 414, Cl-H in Cl 431
  formed: C-Cl in O=C(O)c1ncc(Cl)cn1 405, N-H in CNC 393

CN(C)c1cnc(C=O)nc1 + F -> O=Cc1ncc(F)cn1 + CNC: ΔH 65 kJ/mol
  broken: C-N in CN(C)c1cnc(C=O)nc1 411, F-H in F 570
  formed: C-F in O=Cc1ncc(F)cn1 523, N-H in CNC 393

CN(C)c1cnc(CO)nc1 + N -> NCO + CN(C)c1cncnc1: ΔH 42 kJ/mol
  broken: C-C in CN(C)c1cnc(CO)nc1 422, N-H in N 449
  formed: C-N in NCO 369, C-H in CN(C)c1cncnc1 460

CN(C)c1cnc(Cc2ccccc2)nc1 + Cl -> Clc1ccccc1 + Cc1ncc(N(C)C)cn1: ΔH 30 kJ/mol
  broken: C-C in CN(C)c1cnc(Cc2ccccc2)nc1 383, Cl-H in Cl 431
  formed: C-Cl in Clc1ccccc1 405, C-H in Cc1ncc(N(C)C)cn1 379